**Calculated tautomers (isolated molecules, 298.15 K, ±0.5 kcal/mol)**

| tautomer A | tautomer B | ΔH (A to B) (kcal/mol) | ΔG (A to B) (kcal/mol) | B at equilibrium (%) |
| --- | --- | --- | --- | --- |
| CC(=O)OCC(=O)C=CCCl | C=C(O)OCC(=O)C=CCCl | 27.2 | 27.2 | <1 |
| CC(=O)OCC(=O)C=CCCl | C=C(O)OC=C(O)C=CCCl | 36.9 | 37.3 | <1 |
| CC(=O)OCC(=O)C=CCCl | CC(=O)OC=C(O)C=CCCl | 6.4 | 6.2 | <1 |
| CCc1c[nH]c(C(C)(C)C)n1 | CCc1cnc(C(C)(C)C)[nH]1 | 0.9 | 0.9 | 18 |